Relaxed molecules, calculated positions (Å). Atoms in the order of the SMILES, hydrogens last

atom	x (Å)	y (Å)	z (Å)
N1	0.48	-3.85	-0.29
C2	0.51	-2.81	-0.80
C3	0.52	-1.47	-1.38
C4	0.16	-0.43	-0.36
C5	-0.14	-0.55	0.93
C6	-0.41	0.73	1.67
C7	-0.62	1.84	0.63
S8	0.17	1.26	-0.86
O9	-0.67	1.44	-2.00
O10	1.53	1.71	-0.91
H11	-0.18	-1.43	-2.21
H12	1.51	-1.27	-1.78
H13	-0.16	-1.50	1.44
H14	0.44	0.96	2.32
H15	-1.29	0.63	2.31
H16	-1.67	1.97	0.39
H17	-0.17	2.79	0.90

Bonds of each atom but hydrogen, with their lengths:
N1: C2 1.16
C2: N1 1.16, C3 1.46
C3: C2 1.46, C4 1.50, H11 1.09, H12 1.09
C4: C3 1.50, C5 1.33, S8 1.76
C5: C4 1.33, C6 1.50, H13 1.08
C6: C5 1.50, C7 1.54, H14 1.09, H15 1.09
C7: C6 1.54, S8 1.78, H16 1.08, H17 1.09
S8: C4 1.76, C7 1.78, O9 1.43, O10 1.43
O9: S8 1.43
O10: S8 1.43

Double bonds: C4=C5, S8=O9, S8=O10
Triple bond: N1#C2

SMILES: N#CCC1=CCCS1(=O)=O


atom	x (Å)	y (Å)	z (Å)
C1	-0.36	3.72	0.52
C2	-0.09	2.74	-0.12
C3	0.19	1.52	-0.88
C4	-0.58	0.29	-0.34
C5	-0.19	-0.01	1.07
C6	0.31	-1.18	1.47
C7	0.54	-2.34	0.55
C8	0.13	-2.05	-0.86
C9	-0.37	-0.88	-1.26
H10	-0.58	4.60	1.08
H11	1.26	1.31	-0.84
H12	-0.07	1.68	-1.93
H13	-1.64	0.57	-0.36
H14	-0.32	0.79	1.79
H15	0.58	-1.32	2.51
H16	-0.01	-3.22	0.91
H17	1.59	-2.64	0.57
H18	0.25	-2.84	-1.59
H19	-0.64	-0.74	-2.29

Bonds of each atom but hydrogen, with their lengths:
C1: C2 1.20, H10 1.07
C2: C1 1.20, C3 1.46
C3: C2 1.46, C4 1.55, H11 1.09, H12 1.09
C4: C3 1.55, C5 1.49, C9 1.50, H13 1.10
C5: C4 1.49, C6 1.33, H14 1.08
C6: C5 1.33, C7 1.50, H15 1.08
C7: C6 1.50, C8 1.50, H16 1.10, H17 1.09
C8: C7 1.50, C9 1.33, H18 1.08
C9: C4 1.50, C8 1.33, H19 1.07

Double bonds: C5=C6, C8=C9
Triple bond: C1#C2

SMILES: C#CCC1C=CCC=C1


atom	x (Å)	y (Å)	z (Å)
C1	1.01	-2.32	0.01
P2	2.25	-1.00	-0.31
C3	2.76	-1.48	-2.01
C4	1.11	0.37	-0.72
C5	1.70	1.75	-1.12
C6	0.56	2.41	-0.32
C7	0.38	1.08	0.45
C8	-0.98	0.61	0.86
C9	-2.02	0.51	-0.06
C10	-3.28	0.05	0.32
C11	-3.51	-0.32	1.64
C12	-2.49	-0.22	2.58
C13	-1.23	0.24	2.19
H14	0.46	-2.10	0.93
H15	0.29	-2.40	-0.81
H16	1.51	-3.27	0.13
H17	1.90	-1.63	-2.66
H18	3.39	-0.69	-2.43
H19	3.35	-2.39	-1.97
H20	0.37	0.05	-1.47
H21	2.66	1.91	-0.64
H22	1.78	1.97	-2.18
H23	0.78	3.30	0.26
H24	-0.31	2.60	-0.96
H25	1.04	1.08	1.32
H26	-1.85	0.79	-1.09
H27	-4.07	-0.03	-0.41
H28	-4.49	-0.68	1.94
H29	-2.66	-0.50	3.60
H30	-0.44	0.31	2.91

Bonds of each atom but hydrogen, with their lengths:
C1: P2 1.84, H14 1.09, H15 1.09, H16 1.08
P2: C1 1.84, C3 1.84, C4 1.83
C3: P2 1.84, H17 1.09, H18 1.09, H19 1.09
C4: P2 1.83, C5 1.55, C7 1.55, H20 1.10
C5: C4 1.55, C6 1.54, H21 1.09, H22 1.09
C6: C5 1.54, C7 1.55, H23 1.08, H24 1.10
C7: C4 1.55, C6 1.55, C8 1.50, H25 1.09
C8: C7 1.50, C9 1.39, C13 1.40
C9: C8 1.39, C10 1.39, H26 1.08
C10: C9 1.39, C11 1.39, H27 1.08
C11: C10 1.39, C12 1.39, H28 1.09
C12: C11 1.39, C13 1.40, H29 1.07
C13: C8 1.40, C12 1.40, H30 1.07

Aromatic bonds: C8:C9, C8:C13, C9:C10, C10:C11, C11:C12, C12:C13

SMILES: CP(C)[C@@H]1CC[C@H]1c1ccccc1


atom	x (Å)	y (Å)	z (Å)
C1	2.22	1.78	-0.23
P2	0.76	1.50	0.84
C3	-0.58	1.89	-0.35
C4	0.69	-0.38	0.85
C5	-0.52	-0.77	1.63
C6	-1.56	-1.42	1.10
C7	-1.59	-1.87	-0.32
Cl8	-2.93	-0.96	-1.19
C9	-0.31	-1.66	-1.04
C10	0.72	-1.00	-0.50
H11	2.36	2.86	-0.34
H12	2.12	1.34	-1.22
H13	3.12	1.39	0.26
H14	-0.45	1.38	-1.31
H15	-1.54	1.61	0.07
H16	-0.58	2.97	-0.52
H17	1.59	-0.66	1.41
H18	-0.55	-0.47	2.67
H19	-2.43	-1.65	1.71
H20	-1.92	-2.90	-0.40
H21	-0.24	-2.07	-2.04
H22	1.63	-0.90	-1.08

Bonds of each atom but hydrogen, with their lengths:
C1: P2 1.83, H11 1.09, H12 1.09, H13 1.10
P2: C1 1.83, C3 1.83, C4 1.88
C3: P2 1.83, H14 1.09, H15 1.08, H16 1.09
C4: P2 1.88, C5 1.49, C10 1.49, H17 1.10
C5: C4 1.49, C6 1.34, H18 1.08
C6: C5 1.34, C7 1.49, H19 1.09
C7: C6 1.49, Cl8 1.84, C9 1.48, H20 1.08
Cl8: C7 1.84
C9: C7 1.48, C10 1.34, H21 1.08
C10: C4 1.49, C9 1.34, H22 1.08

Double bonds: C5=C6, C9=C10

C7 [C@@H]: H20, Cl8, C9 clockwise seen from C6

SMILES: CP(C)[C@H]1C=C[C@@H](Cl)C=C1


atom	x (Å)	y (Å)	z (Å)
O1	-1.80	1.64	-0.49
C2	-1.49	0.51	-0.23
O3	-2.34	-0.46	-0.02
N4	-0.10	0.16	-0.13
C5	0.85	1.23	-0.27
F6	1.18	1.72	0.98
C7	0.33	-1.10	0.22
O8	-0.40	-2.05	0.43
O9	1.65	-1.18	0.31
H10	-1.86	-1.29	0.19
H11	0.37	2.02	-0.83
H12	1.75	0.87	-0.74
H13	1.85	-2.09	0.57

Bonds of each atom but hydrogen, with their lengths:
O1: C2 1.20
C2: O1 1.20, O3 1.31, N4 1.44
O3: C2 1.31, H10 0.98
N4: C2 1.44, C5 1.44, C7 1.38
C5: N4 1.44, F6 1.38, H11 1.08, H12 1.08
F6: C5 1.38
C7: N4 1.38, O8 1.22, O9 1.33
O8: C7 1.22
O9: C7 1.33, H13 0.97

Double bonds: O1=C2, C7=O8

SMILES: O=C(O)N(CF)C(=O)O


atom	x (Å)	y (Å)	z (Å)
N1	-2.62	-3.75	-0.05
C2	-1.85	-2.69	-0.51
C3	-1.31	-1.72	0.26
C4	-0.44	-0.71	-0.28
C5	0.13	0.27	0.44
C6	1.00	1.28	-0.14
C7	1.61	2.25	0.55
C8	2.51	3.24	-0.08
F9	2.02	4.54	0.10
H10	-3.28	-4.12	-0.71
H11	-3.03	-3.62	0.86
H12	-1.64	-2.72	-1.57
H13	-1.53	-1.70	1.32
H14	-0.25	-0.75	-1.35
H15	-0.05	0.33	1.51
H16	1.16	1.22	-1.21
H17	1.45	2.33	1.62
H18	2.61	3.07	-1.15
H19	3.51	3.23	0.38

Bonds of each atom but hydrogen, with their lengths:
N1: C2 1.39, H10 1.00, H11 1.01
C2: N1 1.39, C3 1.35, H12 1.08
C3: C2 1.35, C4 1.44, H13 1.08
C4: C3 1.44, C5 1.34, H14 1.09
C5: C4 1.34, C6 1.45, H15 1.09
C6: C5 1.45, C7 1.34, H16 1.08
C7: C6 1.34, C8 1.48, H17 1.08
C8: C7 1.48, F9 1.40, H18 1.09, H19 1.10
F9: C8 1.40

Double bonds: C2=C3, C4=C5, C6=C7

C2=C3 E: N1 and C4 on opposite sides
C4=C5 E: C3 and C6 on opposite sides
C6=C7 E: C5 and C8 on opposite sides

SMILES: N/C=C/C=C/C=C/CF